**Reaction enthalpies from bond strengths (calculated, isolated molecules, 298.15 K, bond dissociation enthalpies in kJ/mol, ±2 kJ/mol)**

N#CN1CCC(N)CC1 + chloromethane (CCl) -> acetonitrile (CC#N) + NC1CCN(Cl)CC1
Broken: C-N in N#CN1CCC(N)CC1 466.2, C-Cl in chloromethane (CCl) 349.7
Formed: C-C in acetonitrile (CC#N) 511.7, N-Cl in NC1CCN(Cl)CC1 249.5
ΔH = 815.9 - 761.2 = 54.7 kJ/mol